## Effects of one substituent (calculated, isolated molecules, 298.15 K, ±0.5 kcal/mol)

### Addition of hydrogen cyanide to the carbonyl group with C#N

| substituent | molecule | product | reaction enthalpy (kcal/mol) |
| --- | --- | --- | --- |
| carboxy | CS(=O)(=O)C(=O)C(=O)C(=O)O | CS(=O)(=O)C(=O)C(O)(C#N)C(=O)O | -13.2 |
| 4-fluorophenyl | CS(=O)(=O)C(=O)C(=O)c1ccc(F)cc1 | CS(=O)(=O)C(=O)C(O)(C#N)c1ccc(F)cc1 | -9.9 |
| H | CS(=O)(=O)C(=O)C=O | CS(=O)(=O)C(=O)C(O)C#N | -16.8 |
| methoxymethyl | COCC(=O)C(=O)S(C)(=O)=O | COCC(O)(C#N)C(=O)S(C)(=O)=O | -14.0 |
| 2-thienyl | CS(=O)(=O)C(=O)C(=O)c1cccs1 | CS(=O)(=O)C(=O)C(O)(C#N)c1cccs1 | -8.0 |

### Bond dissociation enthalpy

| substituent | molecule | product | bond dissociation enthalpy (kcal/mol) |
| --- | --- | --- | --- |
| chloro | FCCCCl | F[CH]CCCl + [H] | 100.2 |
| nitro | O=[N+]([O-])CCCF | O=[N+]([O-])CC[CH]F + [H] | 100.6 |
| isopropyl | CC(C)CCCF | CC(C)CC[CH]F + [H] | 99.6 |
| chloromethyl | FCCCCCl | F[CH]CCCCl + [H] | 99.5 |
| methyl | CCCCF | CCC[CH]F + [H] | 99.5 |

### Proton affinity

| substituent | molecule | product | proton affinity (kcal/mol) |
| --- | --- | --- | --- |
| cyclobutyl | O=CN(CO)CC1CCC1 | OCN(C=[OH+])CC1CCC1 | 211.4 |
| propargyl | C#CCCN(C=O)CO | C#CCCN(C=[OH+])CO | 209.9 |
| methoxymethyl | COCCN(C=O)CO | COCCN(C=[OH+])CO | 215.7 |
| isopropyl | CC(C)CN(C=O)CO | CC(C)CN(C=[OH+])CO | 210.9 |
| difluoromethyl | O=CN(CO)CC(F)F | OCN(C=[OH+])CC(F)F | 204.5 |